## Electron affinities of radicals (calculated, gas phase, 298.15 K, from a machine-learned potential, ±2 kJ/mol)

| radical | anion | electron affinity (kJ/mol) |
| --- | --- | --- |
| CC(C)(C)C1C[CH]C(=O)C(Cl)C1 | CC(C)(C)C1C[CH-]C(=O)C(Cl)C1 | 193 |
| CC(C)(C)C1CCC(=O)[C](Cl)C1 | CC(C)(C)C1CCC(=O)[C-](Cl)C1 | 184 |
| [CH2]C(=O)Nc1nc(C2CC2)c[nH]1 | [CH2-]C(=O)Nc1nc(C2CC2)c[nH]1 | 213 |
| CC(=O)[N]c1nc(C2CC2)c[nH]1 | CC(=O)[N-]c1nc(C2CC2)c[nH]1 | 257 |
| CC(=O)NC1=NC(C2CC2)=C[N]1 | CC(=O)Nc1nc(C2CC2)c[n-]1 | 238 |